Electron affinities of radicals (computed, isolated molecules, 298.15 K, ±3 kJ/mol)

radical                      anion                         electron affinity (kJ/mol)
COC(=O)c1cccc2c([N]N)cccc12  COC(=O)c1cccc2c([N-]N)cccc12  157